## Enthalpies of isomers, computed (isolated molecules, 298.15 K)

### C9H15NO2S (±0.2 kcal/mol)

isomer: enthalpy above the lowest of these (kcal/mol)
C1C[C@@H]2N[C@@H]3COCS[C@H]3[C@H]2CO1: 6.7
C1C[C@@H]2N[C@@H]3COCS[C@H]3[C@@H]2CO1: 0.9
C1C[C@@H]2N[C@H]3COCS[C@@H]3[C@@H]2CO1: 0.4
C1C[C@@H]2N[C@@H]3COCS[C@@H]3[C@H]2CO1: 0.0

### C10H14 (±0.2 kcal/mol)

C#C[C@@H]1CCC[C@@H]2CC[C@H]21: 4.5
C#C[C@@H]1CCC[C@H]2CC[C@@H]21: 4.5
C#C[C@@H]1CCC[C@H]2CC[C@H]21: 0.1
C#C[C@@H]1CCC[C@@H]2CC[C@@H]21: 0.0

### C4H6BrNO2 (±0.4 kcal/mol)

NC(=O)CO/C=C\Br: 20.7
N#C[C@@H](O)[C@@H](O)CBr: 20.0
COC(=O)C/N=C\Br: 19.1
CO[C@@](O)(Br)CC#N: 18.7
NCOC(=O)/C=C/Br: 16.1
N#CC[C@@H](O)[C@@H](O)Br: 13.5
O=C(O)C/C=N/CBr: 9.7
N#CCCC(O)(O)Br: 7.6
NC(=O)/C=C\[C@@H](O)Br: 6.1
O=C(O)CC/N=C\Br: 5.9
NC(=O)C/C(O)=C/Br: 4.2
N/C(O)=C/C(=O)CBr: 0.0

### C10H9NO2 (±0.6 kcal/mol)

C#CC[C@@H](c1ccccc1)[N+](=O)[O-]: 117.4
CC#C[C@@H](c1ccccc1)[N+](=O)[O-]: 116.9
C#C[C@@H](O)NC(=O)c1ccccc1: 50.7
C#CCN(C(=O)O)c1ccccc1: 46.3
C=C(C)C(=O)C(=O)c1ccncc1: 42.2
COc1cccc(C(=O)CC#N)c1: 35.6
N#CCC(=O)c1cccc(CO)c1: 29.4
NCc1cc(=O)c2ccccc2o1: 22.1
N#CCCC(=O)Oc1ccccc1: 19.0
CC(=O)Oc1c[nH]c2ccccc12: 11.4
COC(=O)c1c[nH]c2ccccc12: 6.3
O=C(O)Cc1c[nH]c2ccccc12: 0.0

### C3H4ClNO2S (±0.4 kcal/mol)

O=[N+]([O-])C(=S)CCCl: 42.3
O=C(CCl)O/N=C\S: 0.0

### C9H13N5O5S (±0.9 kcal/mol)

CO[C@@H]1N[C@@H]([N+](=O)[O-])OC[C@@H]1OCc1nnncc1S: 66.7
COc1nc(NCNO)oc1Oc1nsc(CCO)n1: 0.0